Enthalpies of homolysis (calculated, gas phase, 298.15 K, some bonds left out, machine-learned potential, ±0.5 kcal/mol)

O=C(O)c1nc(S)co1:

bond  radicals formed           enthalpy of homolysis (kcal/mol)
S-H   O=C(O)c1nc([S])co1 + [H]  80.1
C-S   O=C(O)c1n[c]co1 + [SH]    93.5
C-C   O=[C]O + Sc1co[c]n1       107.8
O-H   [O]C(=O)c1nc(S)co1 + [H]  112.0
C-H   O=C(O)c1nc(S)[c]o1 + [H]  123.6

O=C(O)c1nc([N+](=O)[O-])co1:

bond  radicals formed                      enthalpy of homolysis (kcal/mol)
C-N   O=C(O)c1n[c]co1 + O=[N+][O-]         72.4
C-C   O=[C]O + O=[N+]([O-])c1co[c]n1       107.8
C-O   O=[C]c1nc([N+](=O)[O-])co1 + [OH]    110.0
O-H   [O]C(=O)c1nc([N+](=O)[O-])co1 + [H]  112.6
C-H   O=C(O)c1nc([N+](=O)[O-])[c]o1 + [H]  124.4

O=Cc1coc(C(F)(F)F)n1:

bond  radicals formed               enthalpy of homolysis (kcal/mol)
C-H   O=[C]c1coc(C(F)(F)F)n1 + [H]  92.6
C-C   [CH]=O + FC(F)(F)c1n[c]co1    104.0
C-C   O=Cc1co[c]n1 + F[C](F)F       110.5
C-F   O=Cc1coc([C](F)F)n1 + [F]     120.3
C-H   O=Cc1[c]oc(C(F)(F)F)n1 + [H]  123.1

O=Cc1coc(C2CC2)n1:

bond  radicals formed             enthalpy of homolysis (kcal/mol)
C-H   O=[C]c1coc(C2CC2)n1 + [H]   91.7
C-H   O=Cc1coc([C]2CC2)n1 + [H]   101.0
C-C   [CH]=O + [c]1coc(C2CC2)n1   104.5
C-H   O=Cc1coc(C2[CH]C2)n1 + [H]  109.5
C-H   O=Cc1[c]oc(C2CC2)n1 + [H]   122.3
C-C   O=Cc1co[c]n1 + [CH]1CC1     124.0

O=Cc1coc(Cl)n1:

bond  radicals formed         enthalpy of homolysis (kcal/mol)
C-H   O=[C]c1coc(Cl)n1 + [H]  92.2
C-Cl  O=Cc1co[c]n1 + [Cl]     99.5
C-C   [CH]=O + Clc1n[c]co1    104.2
C-H   O=Cc1[c]oc(Cl)n1 + [H]  122.8

O=Cc1coc(O)n1:

bond  radicals formed        enthalpy of homolysis (kcal/mol)
O-H   [O]c1nc(C=O)co1 + [H]  80.2
C-H   O=[C]c1coc(O)n1 + [H]  91.6
C-C   [CH]=O + Oc1n[c]co1    104.5
C-O   O=Cc1co[c]n1 + [OH]    122.3
C-H   O=Cc1[c]oc(O)n1 + [H]  123.1

O=Cc1cocn1:

bond  radicals formed     enthalpy of homolysis (kcal/mol)
C-H   O=[C]c1cocn1 + [H]  92.1
C-C   [CH]=O + [c]1cocn1  104.3
C-H   O=Cc1co[c]n1 + [H]  119.6
C-H   O=Cc1[c]ocn1 + [H]  122.5

O=Cc1nc(-c2ccccc2)co1:

bond  radicals formed                enthalpy of homolysis (kcal/mol)
C-H   O=[C]c1nc(-c2ccccc2)co1 + [H]  93.2
C-C   [CH]=O + [c]1nc(-c2ccccc2)co1  102.5
C-H   O=Cc1nc(-c2[c]cccc2)co1 + [H]  112.4
C-H   O=Cc1nc(-c2c[c]ccc2)co1 + [H]  112.9
C-H   O=Cc1nc(-c2cc[c]cc2)co1 + [H]  113.1
C-H   O=Cc1nc(-c2ccccc2)[c]o1 + [H]  120.9
C-C   O=Cc1n[c]co1 + [c]1ccccc1      126.2